**Computed bond dissociation enthalpy by substituent (gas phase, 298.15 K, ±0.6 kcal/mol)**

substituent: molecule; product; bond dissociation enthalpy (kcal/mol)
tert-butyl: CC(C)(C)CNCC(=O)O; CC(C)(C)C[N]CC(=O)O + [H]; 94.2
isopropyl: CC(C)CNCC(=O)O; CC(C)C[N]CC(=O)O + [H]; 94.2
ethyl: CCCNCC(=O)O; CCC[N]CC(=O)O + [H]; 94.6
H: CNCC(=O)O; C[N]CC(=O)O + [H]; 94.7
benzyl: O=C(O)CNCCc1ccccc1; O=C(O)C[N]CCc1ccccc1 + [H]; 95.0
amino: NCNCC(=O)O; NC[N]CC(=O)O + [H]; 95.5
cyclopropyl: O=C(O)CNCC1CC1; O=C(O)C[N]CC1CC1 + [H]; 95.5
vinyl: C=CCNCC(=O)O; C=CC[N]CC(=O)O + [H]; 95.9
methyl: CCNCC(=O)O; CC[N]CC(=O)O + [H]; 96.0
phenyl: O=C(O)CNCc1ccccc1; O=C(O)C[N]Cc1ccccc1 + [H]; 96.5
aminomethyl: NCCNCC(=O)O; NCC[N]CC(=O)O + [H]; 96.5
dimethylamino: CN(C)CNCC(=O)O; CN(C)C[N]CC(=O)O + [H]; 96.8
mercapto: O=C(O)CNCS; O=C(O)C[N]CS + [H]; 96.9
formyl: O=CCNCC(=O)O; O=CC[N]CC(=O)O + [H]; 96.9
ethynyl: C#CCNCC(=O)O; C#CC[N]CC(=O)O + [H]; 97.0
carbamoyl: NC(=O)CNCC(=O)O; NC(=O)C[N]CC(=O)O + [H]; 97.1
methylthio: CSCNCC(=O)O; CSC[N]CC(=O)O + [H]; 97.2
carboxy: O=C(O)CNCC(=O)O; O=C(O)C[N]CC(=O)O + [H]; 97.3
methoxycarbonyl: COC(=O)CNCC(=O)O; COC(=O)C[N]CC(=O)O + [H]; 97.6
hydroxymethyl: O=C(O)CNCCO; O=C(O)C[N]CCO + [H]; 97.9
cyano: N#CCNCC(=O)O; N#CC[N]CC(=O)O + [H]; 98.4
acetyl: CC(=O)CNCC(=O)O; CC(=O)C[N]CC(=O)O + [H]; 98.5
trifluoromethyl: O=C(O)CNCC(F)(F)F; O=C(O)C[N]CC(F)(F)F + [H]; 98.6
hydroxy: O=C(O)CNCO; O=C(O)C[N]CO + [H]; 99.0
methoxy: COCNCC(=O)O; COC[N]CC(=O)O + [H]; 99.2
acetamido: CC(=O)NCNCC(=O)O; CC(=O)NC[N]CC(=O)O + [H]; 99.2
methylsulfonyl: CS(=O)(=O)CNCC(=O)O; CS(=O)(=O)C[N]CC(=O)O + [H]; 99.3
acetoxy: CC(=O)OCNCC(=O)O; CC(=O)OC[N]CC(=O)O + [H]; 100.0
fluoro: O=C(O)CNCF; O=C(O)C[N]CF + [H]; 101.1
chloro: O=C(O)CNCCl; O=C(O)C[N]CCl + [H]; 101.3
bromo: O=C(O)CNCBr; O=C(O)C[N]CBr + [H]; 101.6
nitro: O=C(O)CNC[N+](=O)[O-]; O=C(O)C[N]C[N+](=O)[O-] + [H]; 103.7

bromo: N#CCC(N)(O)Br; N#C[CH]C(N)(O)Br + [H]; 94.5
2-oxopropyl: CC(=O)CC(N)(O)CC#N; CC(=O)CC(N)(O)[CH]C#N + [H]; 94.6
isopropenyl: C=C(C)C(N)(O)CC#N; C=C(C)C(N)(O)[CH]C#N + [H]; 95.3
H: N#CCC(N)O; N#C[CH]C(N)O + [H]; 95.6
acetamido: CC(=O)NC(N)(O)CC#N; CC(=O)NC(N)(O)[CH]C#N + [H]; 96.0
4-nitrophenyl: N#CCC(N)(O)c1ccc([N+](=O)[O-])cc1; N#C[CH]C(N)(O)c1ccc([N+](=O)[O-])cc1 + [H]; 96.2
methyl: CC(N)(O)CC#N; CC(N)(O)[CH]C#N + [H]; 96.5